Computed positions (nm) and forces (kJ/mol/nm, ±9), one bond to hydrogen stretched or pressed. Atoms in the order of the SMILES, hydrogens last

molecule	bond	relaxed length (nm)	length (nm)	force on H, away from its neighbour (kJ/mol/nm)	energy above the relaxed shape (kJ/mol)
O=C(O)C/C=C/C=N\F	C4–H11	0.1094	0.1007	3501	14.0
C#CCCC(=O)OC(=O)Cc1ccco1	C3–H18	0.1089	0.1307	-3759	50.4
C=CN(C(=C)C)C(=O)O	C2–H12	0.1078	0.1186	-2751	16.3
O=C(CB(O)O)OCC1CCC1	C12–H25	0.1089	0.0959	6119	35.0

O=C(O)C/C=C/C=N\F:

15
positions, forces
O -0.0557 -0.0356 0.2629 20 -19 35
C -0.1391 -0.0067 0.1814 23 88 17
O -0.2617 0.0384 0.2142 5 -12 -30
C -0.1236 -0.0178 0.0319 1946 2463 944
C 0.0170 -0.0467 -0.0084 82 21 13
C 0.0810 0.0189 -0.1058 -18 4 6
C 0.2174 -0.0159 -0.1409 10 4 -11
N 0.2917 0.0353 -0.2315 9 -14 4
F 0.2203 0.1370 -0.2987 -7 4 1
H -0.2652 0.0406 0.3106 0 1 25
H -0.1846 -0.0925 0.0028 -2112 -2594 -1032
H -0.1614 0.0730 -0.0148 45 41 32
H 0.0677 -0.1257 0.0459 -6 13 -9
H 0.0336 0.0991 -0.1605 10 -12 10
H 0.2680 -0.0948 -0.0864 -5 9 -4

C#CCCC(=O)OC(=O)Cc1ccco1:

25
positions, forces
C -0.1826 -0.2342 0.1537 -78 6 -14
C -0.0625 -0.2396 0.1608 257 -37 194
C 0.0833 -0.2451 0.1710 720 -645 2994
C 0.1506 -0.1147 0.1296 13 -31 223
C 0.1442 -0.0913 -0.0185 -28 -7 -63
O 0.1085 -0.1698 -0.1016 9 -6 17
O 0.1925 0.0329 -0.0486 7 -27 46
C 0.1733 0.0836 -0.1773 -16 -10 -4
O 0.2665 0.1278 -0.2364 8 9 -7
C 0.0295 0.0880 -0.2240 5 24 -15
C -0.0628 0.1422 -0.1208 6 -2 -7
C -0.1183 0.2643 -0.1006 -18 3 28
C -0.1955 0.2538 0.0199 15 -19 -22
C -0.1804 0.1263 0.0631 -4 39 -14
O -0.1000 0.0566 -0.0216 6 -7 0
H -0.2884 -0.2313 0.1455 2 2 -6
H 0.1202 -0.3264 0.1084 40 -38 196
H 0.1162 -0.2726 0.2945 -950 778 -3553
H 0.1058 -0.0289 0.1796 6 -3 -11
H 0.2561 -0.1160 0.1572 9 7 -4
H -0.0001 -0.0132 -0.2512 -6 -13 -4
H 0.0274 0.1506 -0.3127 -2 -4 10
H -0.1059 0.3508 -0.1633 4 -3 -3
H -0.2540 0.3307 0.0670 -1 -1 4
H -0.2181 0.0712 0.1471 -4 -12 16

C=CN(C(=C)C)C(=O)O:

18
positions, forces
C -0.0981 0.2104 -0.0544 3 27 -118
C -0.0304 0.1163 -0.1203 274 66 -2503
N 0.0316 0.0057 -0.0602 -5 41 -166
C 0.0108 -0.0205 0.0797 -30 -14 14
C 0.0950 0.0310 0.1685 7 -2 43
C -0.1099 -0.1025 0.1115 -6 24 -11
C 0.0959 -0.0839 -0.1411 26 -9 -20
O 0.1119 -0.0721 -0.2603 12 -26 10
O 0.1408 -0.1900 -0.0707 6 -18 -9
H -0.1430 0.2910 -0.1102 4 -15 17
H -0.1089 0.2096 0.0530 5 -12 23
H -0.0168 0.1178 -0.2381 -300 -72 2734
H 0.0802 0.0141 0.2742 0 2 -23
H 0.1798 0.0898 0.1370 5 12 -8
H -0.1000 -0.2020 0.0681 0 -5 -4
H -0.1230 -0.1122 0.2190 5 -3 6
H -0.1990 -0.0562 0.0690 3 -9 4
H 0.1844 -0.2462 -0.1357 -11 13 10

O=C(CB(O)O)OCC1CCC1:

25
positions, forces
O -0.1881 0.1062 -0.1769 -9 9 -30
C -0.1805 0.0893 -0.0582 -15 -10 24
C -0.2954 0.0774 0.0372 3 14 -15
B -0.3010 -0.0612 0.1162 -42 -20 9
O -0.4193 -0.1206 0.1479 11 25 -15
O -0.1890 -0.1238 0.1591 16 -3 1
O -0.0622 0.0764 0.0067 11 -14 20
C 0.0552 0.0850 -0.0764 -3 10 8
C 0.1741 0.0533 0.0101 86 19 3
C 0.3029 0.0385 -0.0745 50 24 -28
C 0.2827 -0.1148 -0.0729 74 16 16
C 0.1853 -0.0969 0.0458 4932 3123 139
H -0.2834 0.1552 0.1132 -4 -2 -1
H -0.3867 0.0983 -0.0181 6 -3 4
H -0.4954 -0.0740 0.1136 15 -11 6
H -0.1103 -0.0750 0.1330 -5 3 0
H 0.0451 0.0146 -0.1590 -3 4 -9
H 0.0610 0.1856 -0.1180 6 -16 0
H 0.1785 0.1233 0.0934 4 17 -6
H 0.3045 0.0882 -0.1715 1 6 8
H 0.3912 0.0684 -0.0182 -30 -6 -15
H 0.3706 -0.1766 -0.0561 -14 29 -14
H 0.2319 -0.1501 -0.1624 -11 -5 8
H 0.2350 -0.1116 0.1414 93 58 2
H 0.1044 -0.1484 0.0447 -5173 -3267 -117